Computed enthalpies of homolysis (gas phase, 298.15 K, ±0.4 kcal/mol):

**Clc1cnn[nH]1**

bond: radicals formed | enthalpy of homolysis (kcal/mol)
C-H: Clc1[c]nn[nH]1 + [H] | 121.0
N-H: ClC1=CN=N[N]1 + [H] | 102.4
C-Cl: [Cl] + [c]1cnn[nH]1 | 100.4

**Clc1cnncn1**

C-H: Clc1cnn[c]n1 + [H] | 110.9
C-H: Clc1[c]nncn1 + [H] | 110.1
C-Cl: [Cl] + [c]1cnncn1 | 90.2

**Clc1conc1Cl**

C-H: Clc1[c]onc1Cl + [H] | 120.3
C-Cl: [Cl] + Clc1[c]con1 | 101.0
C-Cl: Clc1[c]noc1 + [Cl] | 98.8

**Clc1nc(Br)no1**

C-Cl: [Cl] + Brc1n[c]on1 | 99.1
C-Br: Clc1n[c]no1 + [Br] | 83.8

**Clc1nc[nH]n1**

C-H: Clc1n[c][nH]n1 + [H] | 118.8
N-H: ClC1=N[N]C=N1 + [H] | 105.1
C-Cl: [Cl] + [c]1nc[nH]n1 | 100.2